Effects of one substituent, calculated (gas phase, 298.15 K, ±2 kJ/mol)

**Bond dissociation enthalpy**

substituent,molecule,product,bond dissociation enthalpy (kJ/mol)
H,CC(=O)NCc1ccc(C(F)(F)F)cc1,CC(=O)[N]Cc1ccc(C(F)(F)F)cc1 + [H],452
propargyl,C#CCCC(=O)NCc1ccc(C(F)(F)F)cc1,C#CCCC(=O)[N]Cc1ccc(C(F)(F)F)cc1 + [H],453
ethyl,CCCC(=O)NCc1ccc(C(F)(F)F)cc1,CCCC(=O)[N]Cc1ccc(C(F)(F)F)cc1 + [H],454
hydroxy,O=C(CO)NCc1ccc(C(F)(F)F)cc1,O=C(CO)[N]Cc1ccc(C(F)(F)F)cc1 + [H],455
methoxymethyl,COCCC(=O)NCc1ccc(C(F)(F)F)cc1,COCCC(=O)[N]Cc1ccc(C(F)(F)F)cc1 + [H],460
amino,NCC(=O)NCc1ccc(C(F)(F)F)cc1,NCC(=O)[N]Cc1ccc(C(F)(F)F)cc1 + [H],460
carbamoyl,NC(=O)CC(=O)NCc1ccc(C(F)(F)F)cc1,NC(=O)CC(=O)[N]Cc1ccc(C(F)(F)F)cc1 + [H],462

**Deprotonation enthalpy**

substituent,molecule,product,deprotonation enthalpy (kJ/mol)
cyano,C=CNC(=O)NC#N,C=CNC(=O)[N-]C#N,1352
methylsulfonyl,C=CNC(=O)NS(C)(=O)=O,C=CNC(=O)[N-]S(C)(=O)=O,1369
carboxymethyl,C=CNC(=O)NCC(=O)O,C=CNC(=O)[N-]CC(=O)O,1406
4-fluorophenyl,C=CNC(=O)Nc1ccc(F)cc1,C=CNC(=O)[N-]c1ccc(F)cc1,1411
propynyl,C=CNC(=O)NC#CC,C=CNC(=O)[N-]C#CC,1428
H,C=CNC(N)=O,C=CNC([NH-])=O,1480

**Proton affinity**

substituent,molecule,product,proton affinity (kJ/mol)
nitro,O=[N+]([O-])N1CCN(O)CC1,O=[N+]([O-])[NH+]1CCN(O)CC1,825
trifluoromethyl,ON1CCN(C(F)(F)F)CC1,ON1CC[NH+](C(F)(F)F)CC1,856
methoxy,CON1CCN(O)CC1,CO[NH+]1CCN(O)CC1,919
acetamido,CC(=O)NN1CCN(O)CC1,CC(=O)N[NH+]1CCN(O)CC1,930
dimethylamino,CN(C)N1CCN(O)CC1,CN(C)[NH+]1CCN(O)CC1,952
cyclopropyl,ON1CCN(C2CC2)CC1,ON1CC[NH+](C2CC2)CC1,954
aminomethyl,NCN1CCN(O)CC1,NC[NH+]1CCN(O)CC1,966
benzyl,ON1CCN(Cc2ccccc2)CC1,ON1CC[NH+](Cc2ccccc2)CC1,971